Reaction enthalpies from bond strengths (computed, isolated molecules, 298.15 K, bond dissociation enthalpies in kJ/mol, ±2 kJ/mol)

N#CCC(O)(C#N)CF + O -> N#CO + N#CCC(O)CF
Broken: C-C in N#CCC(O)(C#N)CF 456.7, O-H in O 496.4
Formed: C-O in N#CO 491.9, C-H in N#CCC(O)CF 400.4
ΔH = 953.1 - 892.3 = 60.8 kJ/mol

CC(=O)COC(=O)COO + Cl -> O=C(COO)OCCl + CC=O
Broken: C-C in CC(=O)COC(=O)COO 343.8, Cl-H in Cl 431.1
Formed: C-Cl in O=C(COO)OCCl 337.5, C-H in CC=O 372.9
ΔH = 774.9 - 710.4 = 64.5 kJ/mol

O=CCSSCOC(F)(F)F + ClCl -> Cl + O=CCSSC(Cl)OC(F)(F)F
Broken: H-C in O=CCSSCOC(F)(F)F 397.4, Cl-Cl in ClCl 242.0
Formed: H-Cl in Cl 431.1, C-Cl in O=CCSSC(Cl)OC(F)(F)F 318.3
ΔH = 639.4 - 749.4 = -110.0 kJ/mol

COC(C[N+](=O)[O-])=NCCC(C)=O + [H][H] -> CC(C)=O + CN=C(C[N+](=O)[O-])OC
Broken: C-C in COC(C[N+](=O)[O-])=NCCC(C)=O 317.0, H-H in [H][H] 435.4
Formed: C-H in CC(C)=O 403.2, C-H in CN=C(C[N+](=O)[O-])OC 370.4
ΔH = 752.4 - 773.6 = -21.2 kJ/mol